Computed positions (Å), molecules relaxed and distorted. Atoms in the order of the SMILES, hydrogens last

COCC/N=C\[C@@H]1CO1:

3.684 eV higher:
atom	x (Å)	y (Å)	z (Å)
C1	-1.310	-2.160	-0.789
O2	-0.576	-0.971	-0.676
C3	-1.057	0.144	-1.559
C4	-0.202	1.522	-1.139
N5	-0.481	1.799	0.243
C6	0.304	1.496	1.086
C7	1.427	0.530	0.991
C8	1.570	-0.270	2.284
O9	2.488	1.019	2.086
H10	-2.193	-1.877	-0.598
H11	-1.099	-2.431	-1.980
H12	-0.730	-2.866	-0.187
H13	-2.044	0.421	-1.107
H14	-0.977	-0.158	-2.605
H15	0.803	1.124	-1.384
H16	-0.522	2.136	-1.927
H17	0.103	1.913	2.105
H18	1.718	0.061	0.233
H19	1.969	-1.279	2.164
H20	0.952	-0.269	3.109

Relaxed:
atom	x (Å)	y (Å)	z (Å)
C1	-1.266	-2.080	-0.857
O2	-0.499	-0.905	-0.725
C3	-1.036	0.157	-1.483
C4	-0.212	1.397	-1.213
N5	-0.459	1.887	0.134
C6	0.270	1.487	1.093
C7	1.422	0.555	1.079
C8	1.614	-0.318	2.239
O9	2.411	0.851	2.080
H10	-2.290	-1.924	-0.509
H11	-1.297	-2.416	-1.898
H12	-0.793	-2.846	-0.250
H13	-2.079	0.336	-1.199
H14	-1.002	-0.087	-2.551
H15	0.839	1.170	-1.410
H16	-0.524	2.174	-1.908
H17	0.041	1.873	2.087
H18	1.824	0.225	0.133
H19	2.135	-1.256	2.103
H20	0.900	-0.277	3.052

C=C(Cl)/C=C/CN:

Relaxed:
atom	x (Å)	y (Å)	z (Å)
C1	2.753	0.441	1.051
C2	1.704	0.895	0.359
Cl3	1.758	2.510	-0.282
C4	0.504	0.113	0.104
C5	-0.562	0.524	-0.589
C6	-1.785	-0.306	-0.822
N7	-1.762	-1.556	-0.074
H8	3.628	1.048	1.221
H9	2.725	-0.562	1.451
H10	0.516	-0.889	0.515
H11	-0.570	1.519	-1.016
H12	-2.662	0.317	-0.610
H13	-1.840	-0.551	-1.886
H14	-1.860	-1.368	0.915
H15	-2.547	-2.134	-0.340

0.577 eV higher:
atom	x (Å)	y (Å)	z (Å)
C1	2.788	0.482	1.055
C2	1.690	0.926	0.349
Cl3	1.768	2.533	-0.343
C4	0.474	0.096	0.098
C5	-0.576	0.473	-0.577
C6	-1.812	-0.345	-0.853
N7	-1.768	-1.555	-0.115
H8	3.688	1.040	1.181
H9	2.731	-0.541	1.456
H10	0.513	-0.875	0.566
H11	-0.587	1.564	-1.013
H12	-2.698	0.314	-0.533
H13	-1.873	-0.570	-1.838
H14	-1.846	-1.342	0.945
H15	-2.616	-2.059	-0.328